Computed tautomeric equilibria (gas phase, 298.15 K, from a machine-learned potential, ±2 kJ/mol)

tautomer A: tautomer B | ΔH (A to B) (kJ/mol) | ΔG (A to B) (kJ/mol)
CC(=O)c1ccnc(C#N)n1: C=C(O)c1ccnc(C#N)n1 | 31.2 | 34.4
CC(=O)c1ccnc(S(C)(=O)=O)n1: C=C(O)c1ccnc(S(C)(=O)=O)n1 | 30.7 | 33.9